Tautomeric equilibria (calculated, gas phase, 298.15 K, ±2 kJ/mol):

| tautomer A | tautomer B | ΔH (A to B) (kJ/mol) | ΔG (A to B) (kJ/mol) | B at equilibrium (%) |
| --- | --- | --- | --- | --- |
| NC(=O)c1coc([N+](=O)[O-])n1 | N=C(O)c1coc([N+](=O)[O-])n1 | 53 | 55 | <1 |
| NC(=O)c1nc(Br)co1 | N=C(O)c1nc(Br)co1 | 54 | 56 | <1 |
| NC(=O)c1nc(C(=O)O)co1 | N=C(O)c1nc(C(=O)O)co1 | 54 | 56 | <1 |